Tautomers (calculated, gas phase, 298.15 K, ±0.3 kcal/mol):

tautomer A,tautomer B,ΔH (A to B) (kcal/mol),ΔG (A to B) (kcal/mol),B at equilibrium (%)
CCC=C[N+](=O)[O-],CCC=C=[N+]([O-])O,37.6,36.9,<1